Enthalpies of isomers, computed (gas phase, 298.15 K)

C8H10OSi (±0.02 eV)

isomer,relative enthalpy (eV)
O=CC[SiH2]c1ccccc1,0.000
O=Cc1cccc(C[SiH3])c1,0.107
O=CCc1cccc([SiH3])c1,0.351
O=C[SiH2]Cc1ccccc1,0.415
O=C([SiH3])Cc1ccccc1,0.481
[SiH3]c1ccc([C@@H]2CO2)cc1,1.281
[SiH3][C@@H]1O[C@H]1c1ccccc1,1.322
C=C([SiH3])/C=C/c1ccco1,1.590
CC#CC[SiH2]c1ccco1,1.974
[SiH3]C1=C[C@@H](c2ccco2)C1,2.199
C#CCC[SiH2]c1ccco1,2.206
C#CCC(=O)/C([SiH3])=C/C=C,2.911

C11H11N (±0.02 eV)

isomer,relative enthalpy (eV)
C=CC(=C)/C=C/c1ccncc1,0.000
CC#CCC(=N)c1ccccc1,0.139
C#CCC(=N)c1ccc(C)cc1,0.215
C#CC(=N)Cc1ccc(C)cc1,0.337
C=CC#CCc1ccc(N)cc1,0.457
C=C(C)CC#Cc1ccncc1,0.580
CC#C[C@@H]1N[C@H]1c1ccccc1,0.971
C(#Cc1ccncc1)CC1CC1,0.978
C#CC[C@@H]1CN1c1ccccc1,1.293
CC#CN1C[C@@H]1c1ccccc1,1.416
C#CC[N@@]1C[C@@H]1c1ccccc1,1.431
C#C[C@@H]1C[N@]1Cc1ccccc1,1.511

C7H13NO3 (±0.009 eV)

isomer,relative enthalpy (eV)
COC/C=N\C(=O)CCCO,0.000
COC/C=N/C(=O)CCCO,0.011

C5H10OS (±0.007 eV)

isomer,relative enthalpy (eV)
CS/C=C\CCO,0.000
CS/C=C/CCO,0.008

C11H20N2O3S (±0.012 eV)

isomer,relative enthalpy (eV)
NS(=O)(=O)[C@@H]1C[C@@H](C=O)[C@H]2CCCCN[C@@H]2C1,0.000
NS(=O)(=O)[C@@H]1C[C@H](C=O)[C@@H]2CCCCN[C@@H]2C1,0.016
NS(=O)(=O)[C@@H]1C[C@@H](C=O)[C@@H]2CCCCN[C@@H]2C1,0.033
NS(=O)(=O)[C@@H]1C[C@@H](C=O)[C@H]2CCCCN[C@H]2C1,0.033

C11H9NO3 (±0.03 eV)

isomer,relative enthalpy (eV)
C#Cc1cc(NC(C)=O)cc(C(=O)O)c1,0.000
C#Cc1c(OC(C)=O)cccc1C(N)=O,0.366
O=C(O)c1cc(Cc2ccccc2)no1,0.427
COC(=O)c1cc(-c2ccccc2)on1,0.757
O=[N+]([O-])c1cocc1Cc1ccccc1,2.954